Computed vibrations of CC(=O)CC[C@H](CN)[C@H]1CO1, C8H15NO2 (gas phase, harmonic)

Vibrational wavenumbers, cm⁻¹: 42, 63, 76, 106, 132, 153, 179, 202, 233, 269, 314, 319, 368, 428, 456, 481, 552, 623, 749, 781, 814, 845, 869, 896, 938, 952, 978, 998, 1045, 1057, 1102, 1114, 1133, 1139, 1161, 1175, 1190, 1213, 1243, 1256, 1286, 1315, 1343, 1383, 1390, 1392, 1400, 1414, 1461, 1467, 1477, 1483, 1486, 1500, 1532, 1666, 1772, 3023, 3029, 3034, 3042, 3054, 3081, 3086, 3100, 3102, 3110, 3114, 3161, 3205, 3505, 3592
Zero-point energy: 596.0 kJ/mol
Entropy at 298.15 K (vibrations below 60 cm^-1 counted as 60): 463.2 J/(mol K)
Rotational constants (GHz): 1.630, 0.732, 0.611